Geometry of N#Cc1ccc(N2C[C@@H]2B(O)O)cc1, C9H9BN2O2 (computed, gas phase, Å, at the energy minimum):

23
C9H9BN2O2
N -3.985 0.700 -4.049
C -3.187 0.637 -3.212
C -2.199 0.560 -2.177
C -1.086 -0.269 -2.332
C -0.133 -0.343 -1.329
C -0.280 0.409 -0.163
N 0.729 0.393 0.816
C 0.366 0.086 2.184
C 1.154 -0.906 1.377
B 2.699 -1.023 1.605
O 3.229 -2.198 2.027
O 3.488 0.064 1.399
C -1.393 1.238 -0.010
C -2.348 1.314 -1.011
H -0.975 -0.851 -3.235
H 0.731 -0.983 -1.444
H 0.859 0.675 2.944
H -0.672 -0.157 2.374
H 0.577 -1.765 1.053
H 4.180 -2.144 2.142
H 2.957 0.785 1.043
H -1.500 1.824 0.891
H -3.211 1.953 -0.895

Rotational constants (GHz): 2.282, 0.285, 0.268